Bond dissociation enthalpy by substituent, computed (gas phase, 298.15 K, from a machine-learned potential, ±2 kJ/mol):

substituent,molecule,product,bond dissociation enthalpy (kJ/mol)
2-oxopropyl,C=CC(N)C(=O)NCCC(C)=O,C=C[CH]C(=O)NCCC(C)=O + [NH2],288
methoxycarbonyl,C=CC(N)C(=O)NCC(=O)OC,C=C[CH]C(=O)NCC(=O)OC + [NH2],289
acetyl,C=CC(N)C(=O)NCC(C)=O,C=C[CH]C(=O)NCC(C)=O + [NH2],290
acetamido,C=CC(N)C(=O)NCNC(C)=O,C=C[CH]C(=O)NCNC(C)=O + [NH2],290
mercapto,C=CC(N)C(=O)NCS,C=C[CH]C(=O)NCS + [NH2],292
ethynyl,C#CCNC(=O)C(N)C=C,C#CCNC(=O)[CH]C=C + [NH2],292
hydroxy,C=CC(N)C(=O)NCO,C=C[CH]C(=O)NCO + [NH2],292
chloro,C=CC(N)C(=O)NCCl,C=C[CH]C(=O)NCCl + [NH2],293
fluoro,C=CC(N)C(=O)NCF,C=C[CH]C(=O)NCF + [NH2],293
bromo,C=CC(N)C(=O)NCBr,C=C[CH]C(=O)NCBr + [NH2],293
carbamoyl,C=CC(N)C(=O)NCC(N)=O,C=C[CH]C(=O)NCC(N)=O + [NH2],293
methyl,C=CC(N)C(=O)NCC,C=C[CH]C(=O)NCC + [NH2],293
methylthio,C=CC(N)C(=O)NCSC,C=C[CH]C(=O)NCSC + [NH2],294
carboxy,C=CC(N)C(=O)NCC(=O)O,C=C[CH]C(=O)NCC(=O)O + [NH2],294
aminomethyl,C=CC(N)C(=O)NCCN,C=C[CH]C(=O)NCCN + [NH2],294
nitro,C=CC(N)C(=O)NC[N+](=O)[O-],C=C[CH]C(=O)NC[N+](=O)[O-] + [NH2],294
tert-butyl,C=CC(N)C(=O)NCC(C)(C)C,C=C[CH]C(=O)NCC(C)(C)C + [NH2],295
hydroxymethyl,C=CC(N)C(=O)NCCO,C=C[CH]C(=O)NCCO + [NH2],297
formyl,C=CC(N)C(=O)NCC=O,C=C[CH]C(=O)NCC=O + [NH2],297
acetoxy,C=CC(N)C(=O)NCOC(C)=O,C=C[CH]C(=O)NCOC(C)=O + [NH2],297
amino,C=CC(N)C(=O)NCN,C=C[CH]C(=O)NCN + [NH2],298
methylsulfonyl,C=CC(N)C(=O)NCS(C)(=O)=O,C=C[CH]C(=O)NCS(C)(=O)=O + [NH2],300
vinyl,C=CCNC(=O)C(N)C=C,C=C[CH]C(=O)NCC=C + [NH2],300
H,C=CC(N)C(=O)NC,C=C[CH]C(=O)NC + [NH2],301
ethyl,C=CC(N)C(=O)NCCC,C=C[CH]C(=O)NCCC + [NH2],301
cyclopropyl,C=CC(N)C(=O)NCC1CC1,C=C[CH]C(=O)NCC1CC1 + [NH2],301
cyano,C=CC(N)C(=O)NCC#N,C=C[CH]C(=O)NCC#N + [NH2],302
benzyl,C=CC(N)C(=O)NCCc1ccccc1,C=C[CH]C(=O)NCCc1ccccc1 + [NH2],303
phenyl,C=CC(N)C(=O)NCc1ccccc1,C=C[CH]C(=O)NCc1ccccc1 + [NH2],303
trifluoromethoxy,C=CC(N)C(=O)NCOC(F)(F)F,C=C[CH]C(=O)NCOC(F)(F)F + [NH2],304
methoxy,C=CC(N)C(=O)NCOC,C=C[CH]C(=O)NCOC + [NH2],307
isopropyl,C=CC(N)C(=O)NCC(C)C,C=C[CH]C(=O)NCC(C)C + [NH2],310
trifluoromethyl,C=CC(N)C(=O)NCC(F)(F)F,C=C[CH]C(=O)NCC(F)(F)F + [NH2],310
silyl,C=CC(N)C(=O)NC[SiH3],C=C[CH]C(=O)NC[SiH3] + [NH2],310
dimethylamino,C=CC(N)C(=O)NCN(C)C,C=C[CH]C(=O)NCN(C)C + [NH2],311

substituent,molecule,product,bond dissociation enthalpy (kJ/mol)
carbamoyl,NC(=O)c1ccc2ccc(CO)nc2c1,NC(=O)c1[c]c2nc(CO)ccc2cc1 + [H],473
tert-butyl,CC(C)(C)c1ccc2ccc(CO)nc2c1,CC(C)(C)c1[c]c2nc(CO)ccc2cc1 + [H],475
dimethylamino,CN(C)c1ccc2ccc(CO)nc2c1,CN(C)c1[c]c2nc(CO)ccc2cc1 + [H],477
acetyl,CC(=O)c1ccc2ccc(CO)nc2c1,CC(=O)c1[c]c2nc(CO)ccc2cc1 + [H],477
isopropyl,CC(C)c1ccc2ccc(CO)nc2c1,CC(C)c1[c]c2nc(CO)ccc2cc1 + [H],479
cyclopropyl,OCc1ccc2ccc(C3CC3)cc2n1,OCc1ccc2ccc(C3CC3)[c]c2n1 + [H],479
methylthio,CSc1ccc2ccc(CO)nc2c1,CSc1[c]c2nc(CO)ccc2cc1 + [H],479
phenyl,OCc1ccc2ccc(-c3ccccc3)cc2n1,OCc1ccc2ccc(-c3ccccc3)[c]c2n1 + [H],480
ethyl,CCc1ccc2ccc(CO)nc2c1,CCc1[c]c2nc(CO)ccc2cc1 + [H],480
aminomethyl,NCc1ccc2ccc(CO)nc2c1,NCc1[c]c2nc(CO)ccc2cc1 + [H],480
methyl,Cc1ccc2ccc(CO)nc2c1,Cc1[c]c2nc(CO)ccc2cc1 + [H],481
H,OCc1ccc2ccccc2n1,OCc1ccc2ccc[c]c2n1 + [H],481
hydroxymethyl,OCc1ccc2ccc(CO)nc2c1,OCc1[c]c2nc(CO)ccc2cc1 + [H],481
mercapto,OCc1ccc2ccc(S)cc2n1,OCc1ccc2ccc(S)[c]c2n1 + [H],481
vinyl,C=Cc1ccc2ccc(CO)nc2c1,C=Cc1[c]c2nc(CO)ccc2cc1 + [H],482
methoxy,COc1ccc2ccc(CO)nc2c1,COc1[c]c2nc(CO)ccc2cc1 + [H],482
acetamido,CC(=O)Nc1ccc2ccc(CO)nc2c1,CC(=O)Nc1[c]c2nc(CO)ccc2cc1 + [H],483
formyl,O=Cc1ccc2ccc(CO)nc2c1,O=Cc1[c]c2nc(CO)ccc2cc1 + [H],484
amino,Nc1ccc2ccc(CO)nc2c1,Nc1[c]c2nc(CO)ccc2cc1 + [H],484
hydroxy,OCc1ccc2ccc(O)cc2n1,OCc1ccc2ccc(O)[c]c2n1 + [H],485
methoxycarbonyl,COC(=O)c1ccc2ccc(CO)nc2c1,COC(=O)c1[c]c2nc(CO)ccc2cc1 + [H],485
acetoxy,CC(=O)Oc1ccc2ccc(CO)nc2c1,CC(=O)Oc1[c]c2nc(CO)ccc2cc1 + [H],485
carboxy,O=C(O)c1ccc2ccc(CO)nc2c1,O=C(O)c1[c]c2nc(CO)ccc2cc1 + [H],485
bromo,OCc1ccc2ccc(Br)cc2n1,OCc1ccc2ccc(Br)[c]c2n1 + [H],486
ethynyl,C#Cc1ccc2ccc(CO)nc2c1,C#Cc1[c]c2nc(CO)ccc2cc1 + [H],486
methylsulfonyl,CS(=O)(=O)c1ccc2ccc(CO)nc2c1,CS(=O)(=O)c1[c]c2nc(CO)ccc2cc1 + [H],487
trifluoromethyl,OCc1ccc2ccc(C(F)(F)F)cc2n1,OCc1ccc2ccc(C(F)(F)F)[c]c2n1 + [H],487
chloro,OCc1ccc2ccc(Cl)cc2n1,OCc1ccc2ccc(Cl)[c]c2n1 + [H],488
cyano,N#Cc1ccc2ccc(CO)nc2c1,N#Cc1[c]c2nc(CO)ccc2cc1 + [H],488
fluoro,OCc1ccc2ccc(F)cc2n1,OCc1ccc2ccc(F)[c]c2n1 + [H],492
nitro,O=[N+]([O-])c1ccc2ccc(CO)nc2c1,O=[N+]([O-])c1[c]c2nc(CO)ccc2cc1 + [H],493

substituent,molecule,product,bond dissociation enthalpy (kJ/mol)
fluoro,CC(C)CCF,C[C](C)CCF + [H],403
phenyl,CC(C)CCc1ccccc1,C[C](C)CCc1ccccc1 + [H],403
methylthio,CSCCC(C)C,CSCC[C](C)C + [H],404
amino,CC(C)CCN,C[C](C)CCN + [H],404
mercapto,CC(C)CCS,C[C](C)CCS + [H],404
hydroxymethyl,CC(C)CCCO,C[C](C)CCCO + [H],404
nitro,CC(C)CC[N+](=O)[O-],C[C](C)CC[N+](=O)[O-] + [H],404
methylsulfonyl,CC(C)CCS(C)(=O)=O,C[C](C)CCS(C)(=O)=O + [H],404
tert-butyl,CC(C)CCC(C)(C)C,C[C](C)CCC(C)(C)C + [H],404
cyclopropyl,CC(C)CCC1CC1,C[C](C)CCC1CC1 + [H],404
isopropyl,CC(C)CCC(C)C,C[C](C)CCC(C)C + [H],404
hydroxy,CC(C)CCO,C[C](C)CCO + [H],404
acetoxy,CC(=O)OCCC(C)C,C[C](C)CCOC(C)=O + [H],404
dimethylamino,CC(C)CCN(C)C,C[C](C)CCN(C)C + [H],404
methyl,CCCC(C)C,CCC[C](C)C + [H],405
ethyl,CCCCC(C)C,CCCC[C](C)C + [H],405
benzyl,CC(C)CCCc1ccccc1,C[C](C)CCCc1ccccc1 + [H],405
aminomethyl,CC(C)CCCN,C[C](C)CCCN + [H],405
vinyl,C=CCCC(C)C,C=CCC[C](C)C + [H],405
chloro,CC(C)CCCl,C[C](C)CCCl + [H],405
acetyl,CC(=O)CCC(C)C,C[C](C)CCC(C)=O + [H],405
bromo,CC(C)CCBr,C[C](C)CCBr + [H],405
H,CCC(C)C,CC[C](C)C + [H],405
formyl,CC(C)CCC=O,C[C](C)CCC=O + [H],406
cyano,CC(C)CCC#N,C[C](C)CCC#N + [H],406
carboxy,CC(C)CCC(=O)O,C[C](C)CCC(=O)O + [H],406
acetamido,CC(=O)NCCC(C)C,C[C](C)CCNC(C)=O + [H],406
ethynyl,C#CCCC(C)C,C#CCC[C](C)C + [H],406
trifluoromethyl,CC(C)CCC(F)(F)F,C[C](C)CCC(F)(F)F + [H],406
carbamoyl,CC(C)CCC(N)=O,C[C](C)CCC(N)=O + [H],406
methoxycarbonyl,COC(=O)CCC(C)C,COC(=O)CC[C](C)C + [H],406
methoxy,COCCC(C)C,COCC[C](C)C + [H],407